# Calculated heats of reaction (isolated molecules, 298.15 K, ±0.6 kcal/mol)

reaction                                               type                                                   ΔH (kcal/mol)  Gibbs energy of reaction (kcal/mol)
COCOc1nnno1 + ClCl ⇌ COC(Cl)Oc1nnno1 + Cl              chlorination of a saturated carbon                     -28.6          -27.9
C=CCCCCCC=O + OO ⇌ C=CCCCCCC(=O)O + O                  oxidation of the C(=O)-H group with hydrogen peroxide  -88.9          -87.4
CCCOC(=O)O + C ⇌ CCC + COC(=O)O                        exchange of groups with methane                        5.7            4.1
CSC=C(O)CCC#N + C ⇌ CCCC#N + CSC=CO                    exchange of groups with methane                        8.3            6.0
CC(Cl)CCN ⇌ CC=CCN + Cl                                loss of hydrogen chloride                              16.4           5.4
NC(=O)C1CCC(=O)O1 + ClCl ⇌ NC(=O)C1(Cl)CCC(=O)O1 + Cl  chlorination of a saturated carbon                     -29.0          -28.4
CC(=O)CCCO + ClCl ⇌ O=C(CCl)CCCO + Cl                  chlorination of a saturated carbon                     -25.0          -24.4